## Conformers, computed (gas phase, atoms numbered as in the SMILES, hydrogens last, machine-learned potential, ±0.4 kJ/mol)

### CS(=O)(=O)c1oc(NO)nc1Cl

| conformer | shape | relative energy (kJ/mol) |
| --- | --- | --- |
| 1 | C1-S2-C5-O6 -78°; O6-C7-N8-O9 44°; C7-N8-O9-H17 -115° | 0.0 |
| 2 | C1-S2-C5-O6 -78°; O6-C7-N8-O9 -46°; C7-N8-O9-H17 117° | 1.6 |
| 3 | C1-S2-C5-O6 82°; O6-C7-N8-O9 153°; C7-N8-O9-H17 107° | 5.1 |

### CS(=O)(=O)c1occc1Br

| conformer | shape | relative energy (kJ/mol) |
| --- | --- | --- |
| 1 | C1-S2-C5-O6 -101° | 0.0 |
| 2 | C1-S2-C5-O6 0° | 9.5 |

### CS(=O)(=O)c1ocnc1NS(=O)(=O)c1cnnc(CCO)c1

| conformer | shape | relative energy (kJ/mol) |
| --- | --- | --- |
| 1 | C1-S2-C5-O6 69°; N8-C9-N10-S11 51°; C9-N10-S11-O12 -54°; N10-S11-C14-C15 100°; N17-C18-C19-C20 -84°; hydrogen bond N10-H···O4 2.16 Å; hydrogen bond O21-H···O3 2.02 Å | 0.0 |
| 2 | C1-S2-C5-O6 -67°; N8-C9-N10-S11 -31°; C9-N10-S11-O12 -31°; N10-S11-C14-C15 -92°; N17-C18-C19-C20 -15°; hydrogen bond N10-H···O3 2.13 Å; hydrogen bond O21-H···N17 2.11 Å | 11.1 |
| 3 | C1-S2-C5-O6 67°; N8-C9-N10-S11 29°; C9-N10-S11-O12 163°; N10-S11-C14-C15 89°; N17-C18-C19-C20 -23°; hydrogen bond N10-H···O4 2.12 Å; hydrogen bond O21-H···N17 2.10 Å | 11.7 |
| 4 | C1-S2-C5-O6 -72°; N8-C9-N10-S11 34°; C9-N10-S11-O12 32°; N10-S11-C14-C15 100°; N17-C18-C19-C20 -95°; hydrogen bond N10-H···O3 2.14 Å | 13.4 |
| 5 | C1-S2-C5-O6 -74°; N8-C9-N10-S11 29°; C9-N10-S11-O12 165°; N10-S11-C14-C15 94°; N17-C18-C19-C20 -94°; hydrogen bond N10-H···O3 2.14 Å | 13.4 |

### CS(=O)(=O)c1sc(/C=N/c2nnns2)nc1Sc1ccco1

| conformer | shape | relative energy (kJ/mol) |
| --- | --- | --- |
| 1 | C1-S2-C5-S6 103°; S6-C7-C8-N9 0°; C8-N9-C10-N11 25°; N15-C16-S17-C18 -19°; C16-S17-C18-C19 111° | 0.0 |
| 2 | C1-S2-C5-S6 -104°; S6-C7-C8-N9 2°; C8-N9-C10-N11 28°; N15-C16-S17-C18 22°; C16-S17-C18-C19 -110° | 0.4 |
| 3 | C1-S2-C5-S6 -102°; S6-C7-C8-N9 -1°; C8-N9-C10-N11 -28°; N15-C16-S17-C18 14°; C16-S17-C18-C19 98° | 2.8 |
| 4 | C1-S2-C5-S6 -118°; S6-C7-C8-N9 -1°; C8-N9-C10-N11 8°; N15-C16-S17-C18 -82°; C16-S17-C18-C19 -89° | 9.2 |

### CS(=O)(=O)c1sc(/C=N\c2nnns2)nc1Sc1ccco1

| conformer | shape | relative energy (kJ/mol) |
| --- | --- | --- |
| 1 | C1-S2-C5-S6 107°; S6-C7-C8-N9 172°; C8-N9-C10-N11 -83°; N15-C16-S17-C18 -26°; C16-S17-C18-C19 106° | 0.0 |
| 2 | C1-S2-C5-S6 -108°; S6-C7-C8-N9 176°; C8-N9-C10-N11 -89°; N15-C16-S17-C18 32°; C16-S17-C18-C19 -111° | 1.1 |
| 3 | C1-S2-C5-S6 -105°; S6-C7-C8-N9 156°; C8-N9-C10-N11 -69°; N15-C16-S17-C18 18°; C16-S17-C18-C19 -112° | 1.9 |
| 4 | C1-S2-C5-S6 -105°; S6-C7-C8-N9 -168°; C8-N9-C10-N11 79°; N15-C16-S17-C18 21°; C16-S17-C18-C19 96° | 5.6 |

### CS(=O)(=O)c1sccc1S

| conformer | shape | relative energy (kJ/mol) |
| --- | --- | --- |
| 1 | C1-S2-C5-S6 -100°; C8-C9-S10-H16 -162° | 0.0 |
| 2 | C1-S2-C5-S6 100°; C8-C9-S10-H16 -18° | 8.1 |